Conformers of Sc1cccc(CBr)c1 (calculated, isolated molecules, atoms numbered as in the SMILES, hydrogens last, ±0.4 kJ/mol)

| conformer | shape | energy above the lowest (kJ/mol) |
| --- | --- | --- |
| 1 | H10-S1-C2-C3 -176°; C5-C6-C7-Br8 93° | 0.0 |
| 2 | H10-S1-C2-C3 -1°; C5-C6-C7-Br8 -91° | 0.2 |